Reaction energies (calculated, gas phase, 298.15 K, ±0.5 kcal/mol)

reaction: ΔH (kcal/mol); ΔG (kcal/mol)
CCC(C)C(F)F + chlorine, ClCl -> CCC(C)(Cl)C(F)F + hydrogen chloride, Cl: -30.4; -29.1
CC#CCCC#N + methane, C -> C#CCCC#N + ethane, CC: 7.2; 7.5